Geometry (computed, isolated molecules, Å, at the energy minimum)

C=Cc1cc(S(=O)(=O)NC(=O)OCN)nnc1S, C8H10N4O4S2

28
C=Cc1cc(S(=O)(=O)NC(=O)OCN)nnc1S
H -2.280 1.420 3.265
N -1.306 1.363 1.054
H 2.373 0.745 0.163
C 1.886 0.620 2.893
O -0.500 -1.314 -1.832
O -2.285 -0.785 -3.115
C -0.418 1.118 2.019
H 3.659 -0.249 3.613
H 3.289 -0.557 1.831
C -1.238 -2.497 -1.357
H -3.036 -1.701 -0.918
C 0.957 0.881 1.789
C -1.194 -0.549 -2.665
N -0.504 0.620 -2.980
H -1.988 -1.719 0.358
H -1.613 -3.013 -2.234
O 1.918 0.324 -2.344
O 0.902 2.566 -2.633
N -2.293 -2.213 -0.467
C 3.006 -0.096 2.768
S 0.819 1.212 -2.204
C 0.367 1.163 -0.485
H 1.621 1.035 3.858
H -0.460 -3.074 -0.870
H -1.074 1.333 -3.410
S -1.049 1.067 3.654
N -0.905 1.394 -0.214
C 1.349 0.907 0.465

Rotational constants (GHz): 0.490, 0.261, 0.217

C=Cc1cc(S(=O)(=O)Nc2ncn[nH]2)sc1CNc1nccnn1, C12H12N8O2S2

36
C=Cc1cc(S(=O)(=O)Nc2ncn[nH]2)sc1CNc1nccnn1
C -1.814 -1.329 1.086
S -2.630 1.999 -0.963
H 4.756 0.248 -1.434
H -2.417 0.902 -2.912
C -0.563 1.545 -2.516
C -3.308 -3.307 1.232
O -2.027 3.220 -0.538
N 1.591 -0.340 2.434
H 0.082 3.298 -1.527
C -2.138 -2.703 1.462
H 0.793 -2.180 1.937
H -3.564 -0.769 -0.176
O -4.029 1.850 -1.156
N 3.308 0.879 1.516
C -2.623 -0.486 0.272
H -1.356 -3.260 1.963
N 2.376 -1.015 0.374
H -4.130 -2.800 0.745
C 2.454 -0.156 1.395
C 0.457 -1.229 2.346
H 1.590 0.396 3.117
H 0.093 -1.404 3.357
N 0.077 0.536 -3.062
H 4.832 1.842 0.534
C 4.129 1.020 0.498
C 1.379 0.889 -2.869
N 1.568 2.031 -2.239
C -2.066 0.750 0.098
C -0.657 -0.690 1.482
H -3.469 -4.332 1.530
N 3.226 -0.856 -0.637
S -0.559 0.915 0.901
N -1.950 1.666 -2.441
N 0.294 2.455 -2.034
H 2.202 0.273 -3.186
C 4.093 0.143 -0.590

Rotational constants (GHz): 0.280, 0.206, 0.145

C=Cc1cc(S(N)(=O)=O)ccc1N(/C=N\O)C(=O)Nc1cnon1, C12H12N6O5S

36
C=Cc1cc(S(N)(=O)=O)ccc1N(/C=N\O)C(=O)Nc1cnon1
H -2.285 1.945 -3.179
O -1.888 1.321 -2.568
N -0.113 -2.159 0.414
H 0.435 -1.353 0.667
C 0.981 0.532 -1.601
O 3.270 4.026 -0.561
N -0.959 -0.884 -1.337
N 0.663 -3.160 2.360
H 1.207 -0.032 -2.495
S 2.572 3.509 0.570
H 0.120 2.498 1.597
O -1.654 -3.036 -1.012
C 0.354 1.929 0.708
C 1.817 1.556 -1.183
H 4.601 2.789 1.112
C -1.746 0.702 1.061
N -0.385 -5.157 2.305
H -1.426 -4.872 0.522
C -0.743 -4.482 1.252
O 0.479 -4.361 2.997
H -3.109 0.050 -0.433
H -3.765 0.196 1.286
C -0.169 0.221 -0.883
O 1.810 4.336 1.447
N 3.667 2.694 1.481
H 3.594 2.931 2.459
H 2.701 1.823 -1.744
C 1.499 2.234 -0.013
C -1.593 -0.889 -2.583
C -2.931 0.284 0.606
C -0.962 -2.104 -0.660
H -1.742 -1.864 -3.018
N -2.040 0.105 -3.248
C -0.080 -3.224 1.290
H -1.658 0.965 2.109
C -0.523 0.930 0.273

Rotational constants (GHz): 0.314, 0.142, 0.112